Computed acidities of CC(=O)c1nc(C)cs1 (gas phase, 298.15 K, ±0.02 eV)

ion formed: atom | deprotonation enthalpy (eV)
[CH2-]C(=O)c1nc(C)cs1: C | 15.497